Enthalpies of isomers (calculated, isolated molecules, 298.15 K, from a machine-learned potential, ±0.9 kcal/mol):

C7H7FN8O2:

isomer: enthalpy above the lowest of these (kcal/mol)
NNc1nc(N)c2nnc(F)c(OC(N)=O)c2n1: 0.0
NN(/C=N/O)/C(=N/c1nnn[nH]1)c1cocc1F: 112.4

C15H27FN4O3:

O/N=C/CO/N=C/[C@]1(CCC[C@@H]2CCCC[C@]2(O)F)CCNN1: 58.9
C#C[C@H]1N[C@@](NCC(N)=O)([C@H](C)CO)C[C@](C)(CCO)[C@@]1(N)F: 0.0